Geometry (computed, gas phase, Å, at the energy minimum)

10
C3H4O2S
H 1.455 -0.823 -1.507
H -1.125 0.132 -1.360
O -1.240 -0.757 0.546
H 0.657 1.319 0.822
O 0.588 -1.553 1.691
C 0.446 0.472 0.173
C 0.064 -0.776 0.969
H -1.651 1.226 -0.035
C -1.004 0.401 -0.316
S 1.810 0.357 -0.983

Structure: O=C1OC[C@@H]1S

12
C3H6O2Si
C -1.322 0.677 0.326
H 0.823 -1.317 1.611
H -0.401 -1.598 -1.022
O -1.929 -0.282 -0.442
H 0.394 1.363 -0.824
Si 1.370 -0.152 0.892
H 1.746 0.911 1.837
C 0.053 0.478 -0.289
C -0.683 -0.557 -1.154
H -0.783 -0.310 -2.206
H 2.547 -0.566 0.105
O -1.815 1.354 1.166

Structure: O=C1OC[C@@H]1[SiH3]

21
C9H7NO4
H 0.520 1.009 -1.823
O -3.314 -2.934 -0.575
H -1.711 -2.317 1.081
C 1.724 0.804 0.605
C 1.869 2.304 0.315
H 2.637 0.244 0.399
N -2.818 -2.103 -1.321
C -0.111 -0.876 0.928
H 0.254 -1.039 1.933
H 2.797 2.623 -0.148
H 1.007 2.775 -0.147
H -1.447 -0.266 -2.652
C 1.706 1.270 2.060
C -1.208 -1.589 0.465
C -1.060 -0.421 -1.658
O -3.211 -1.853 -2.451
C 0.036 0.285 -1.181
O 1.890 2.588 1.750
C 0.518 0.063 0.109
C -1.660 -1.348 -0.823
O 1.582 0.780 3.133

Structure: O=C1OC[C@@H]1c1ccc([N+](=O)[O-])cc1

18
C8H7NO2
H 2.838 2.101 -0.469
H 0.078 2.422 2.550
C 1.400 0.508 -0.449
H -1.071 0.350 1.849
N 1.514 2.363 1.080
C -0.481 -1.488 -1.763
O 0.253 -1.561 -2.692
H 1.811 0.008 -1.315
C 1.971 1.682 0.026
H -2.422 -0.416 -0.106
C -0.205 0.698 1.302
C 0.280 -0.002 0.201
H -2.370 -2.187 0.188
O -1.844 -1.582 -1.757
C -1.903 -1.346 -0.314
C 0.441 1.863 1.697
C -0.372 -1.273 -0.255
H 0.082 -2.139 0.227

Structure: O=C1OC[C@@H]1c1ccncc1

11
C4H4O3
H 0.322 -1.519 -1.780
C -0.030 1.134 0.554
C -0.425 -0.077 -0.279
O -0.367 -1.947 1.430
H 0.929 1.569 0.298
H -0.796 1.887 0.704
C 0.529 -0.525 -1.354
C -0.263 -0.830 1.047
O 1.466 0.135 -1.724
H -1.451 -0.111 -0.643
O 0.087 0.283 1.747

Structure: O=C[C@@H]1COC1=O